Calculated positions (Å) and forces (eV/Å, ±0.009), one bond to hydrogen stretched or pressed. Atoms in the order of the SMILES, hydrogens last

molecule,bond,relaxed length (Å),length (Å),"force on H, away from its neighbour (eV/Å)",energy above the relaxed shape (eV)
C=CC[C@@H]1CC[C@H]1Cl,C1–H9,1.079,0.950,6.752,0.387

**C=CC[C@@H]1CC[C@H]1Cl**

Positions:
C1 0.353 2.334 -1.874
C2 0.968 1.705 -0.874
C3 0.279 1.192 0.352
C4 0.341 -0.321 0.436
C5 -0.465 -1.183 -0.565
C6 -0.724 -2.187 0.585
C7 -0.439 -1.031 1.549
Cl8 0.408 -1.379 3.072
H9 0.827 2.628 -2.643
H10 -0.710 2.535 -1.837
H11 2.034 1.517 -0.942
H12 -0.765 1.513 0.346
H13 0.747 1.611 1.248
H14 1.376 -0.666 0.461
H15 0.056 -1.548 -1.445
H16 -1.378 -0.674 -0.871
H17 0.068 -2.930 0.643
H18 -1.693 -2.673 0.654
H19 -1.344 -0.485 1.811

Forces:
C1 -3.286 -2.009 5.277
C2 -0.146 -0.026 0.104
C3 0.029 -0.024 0.004
C4 0.006 0.024 0.003
C5 0.020 -0.023 0.019
C6 0.012 0.033 0.004
C7 -0.009 -0.007 -0.024
Cl8 0.004 -0.003 0.013
H9 3.379 2.090 -5.459
H10 -0.013 -0.042 0.086
H11 0.031 0.000 -0.014
H12 -0.001 0.002 -0.004
H13 -0.002 0.003 0.005
H14 -0.007 -0.005 -0.001
H15 -0.002 -0.004 -0.007
H16 -0.013 0.012 -0.006
H17 0.000 -0.008 0.000
H18 -0.016 -0.006 0.002
H19 0.011 -0.006 -0.002